**Bond strengths (calculated, gas phase, 298.15 K, ±0.5 kcal/mol)**

Fc1nccnc1Cl

| bond | radicals formed | bond dissociation enthalpy (kcal/mol) |
| --- | --- | --- |
| C-F | fluorine atom, [F] + Clc1[c]nccn1 | 124.2 |
| C-H | Fc1nc[c]nc1Cl + hydrogen atom, [H] | 110.5 |
| C-H | Fc1n[c]cnc1Cl + hydrogen atom, [H] | 110.3 |
| C-Cl | Fc1[c]nccn1 + chlorine atom, [Cl] | 91.0 |

FC(F)(F)CCCBr

| bond | radicals formed | bond dissociation enthalpy (kcal/mol) |
| --- | --- | --- |
| C-F | fluorine atom, [F] + F[C](F)CCCBr | 127.5 |
| C-H | FC(F)(F)[CH]CCBr + hydrogen atom, [H] | 102.5 |
| C-C | F[C](F)F + [CH2]CCBr | 101.4 |
| C-H | FC(F)(F)CC[CH]Br + hydrogen atom, [H] | 99.1 |
| C-H | FC(F)(F)C[CH]CBr + hydrogen atom, [H] | 97.4 |
| C-C | [CH2]C(F)(F)F + [CH2]CBr | 90.6 |
| C-C | [CH2]CC(F)(F)F + [CH2]Br | 90.3 |
| C-Br | [CH2]CCC(F)(F)F + bromine atom, [Br] | 71.0 |

CCC1CCCOCC1

| bond | radicals formed | bond dissociation enthalpy (kcal/mol) |
| --- | --- | --- |
| C-H | [CH2]CC1CCCOCC1 + hydrogen atom, [H] | 100.9 |
| C-H | C[CH]C1CCCOCC1 + hydrogen atom, [H] | 98.8 |
| C-H | CCC1[CH]CCOCC1 + hydrogen atom, [H] | 96.8 |
| C-H | CCC1C[CH]COCC1 + hydrogen atom, [H] | 96.3 |
| C-H | CCC1[CH]COCCC1 + hydrogen atom, [H] | 96.2 |
| C-H | CC[C]1CCCOCC1 + hydrogen atom, [H] | 95.1 |
| C-H | CCC1CC[CH]OCC1 + hydrogen atom, [H] | 93.5 |
| C-H | CCC1C[CH]OCCC1 + hydrogen atom, [H] | 93.4 |
| C-C | methyl radical, [CH3] + [CH2]C1CCCOCC1 | 89.1 |
| C-C | ethyl radical, [CH2]C + [CH]1CCCOCC1 | 85.3 |

NCCCOC(F)(F)F

| bond | radicals formed | bond dissociation enthalpy (kcal/mol) |
| --- | --- | --- |
| C-F | NCCCO[C](F)F + fluorine atom, [F] | 128.2 |
| C-O | NCCC[O] + F[C](F)F | 105.3 |
| C-H | NC[CH]COC(F)(F)F + hydrogen atom, [H] | 101.4 |
| C-O | [CH2]CCN + [O]C(F)(F)F | 100.3 |
| N-H | [NH]CCCOC(F)(F)F + hydrogen atom, [H] | 99.4 |
| C-H | NCC[CH]OC(F)(F)F + hydrogen atom, [H] | 99.4 |
| C-H | N[CH]CCOC(F)(F)F + hydrogen atom, [H] | 92.9 |
| C-C | [CH2]CN + [CH2]OC(F)(F)F | 92.2 |
| C-N | amino radical, [NH2] + [CH2]CCOC(F)(F)F | 86.4 |
| C-C | [CH2]N + [CH2]COC(F)(F)F | 84.2 |

CC1CCN(S)C1

| bond | radicals formed | bond dissociation enthalpy (kcal/mol) |
| --- | --- | --- |
| C-H | [CH2]C1CCN(S)C1 + hydrogen atom, [H] | 101.6 |
| C-H | CC1[CH]CN(S)C1 + hydrogen atom, [H] | 97.7 |
| C-H | C[C]1CCN(S)C1 + hydrogen atom, [H] | 95.6 |
| C-H | CC1[CH]N(S)CC1 + hydrogen atom, [H] | 91.7 |
| C-H | CC1C[CH]N(S)C1 + hydrogen atom, [H] | 91.6 |
| C-C | methyl radical, [CH3] + SN1C[CH]CC1 | 87.4 |
| S-H | CC1CCN([S])C1 + hydrogen atom, [H] | 68.1 |
| N-S | CC1CC[N]C1 + sulfanyl radical, [SH] | 59.6 |

C1CSC2NCCC2C1

| bond | radicals formed | bond dissociation enthalpy (kcal/mol) |
| --- | --- | --- |
| C-H | [CH]1CCSC2NCCC12 + hydrogen atom, [H] | 98.1 |
| C-H | [CH]1CSC2NCCC2C1 + hydrogen atom, [H] | 97.9 |
| C-H | [CH]1CNC2SCCCC12 + hydrogen atom, [H] | 97.7 |
| N-H | C1CSC2[N]CCC2C1 + hydrogen atom, [H] | 94.0 |
| C-H | C1CSC2NCC[C]2C1 + hydrogen atom, [H] | 93.6 |
| C-H | [CH]1CCC2CCNC2S1 + hydrogen atom, [H] | 93.4 |
| C-H | [CH]1CC2CCCSC2N1 + hydrogen atom, [H] | 90.5 |
| C-H | C1CS[C]2NCCC2C1 + hydrogen atom, [H] | 87.3 |

O=C(O)C1(F)CO1

| bond | radicals formed | bond dissociation enthalpy (kcal/mol) |
| --- | --- | --- |
| C-F | O=C(O)[C]1CO1 + fluorine atom, [F] | 116.0 |
| O-H | [O]C(=O)C1(F)CO1 + hydrogen atom, [H] | 111.2 |
| C-O | O=[C]C1(F)CO1 + hydroxyl radical, [OH] | 109.2 |
| C-H | O=C(O)C1(F)[CH]O1 + hydrogen atom, [H] | 105.8 |
| C-C | O=[C]O + F[C]1CO1 | 93.9 |

2-tert-butylthiophene, CC(C)(C)c1cccs1

| bond | radicals formed | bond dissociation enthalpy (kcal/mol) |
| --- | --- | --- |
| C-H | CC(C)(C)c1cc[c]s1 + hydrogen atom, [H] | 117.4 |
| C-H | CC(C)(C)c1c[c]cs1 + hydrogen atom, [H] | 115.2 |
| C-H | CC(C)(C)c1[c]ccs1 + hydrogen atom, [H] | 114.7 |
| C-C | tert-butyl radical, C[C](C)C + [c]1cccs1 | 104.9 |
| C-H | [CH2]C(C)(C)c1cccs1 + hydrogen atom, [H] | 102.6 |
| C-C | methyl radical, [CH3] + C[C](C)c1cccs1 | 73.1 |